**Conformers (computed, gas phase, atoms numbered as in the SMILES, hydrogens last, ±0.1 kcal/mol)**

**CC(=O)NN[C@H]1OCC[C@H]1Cl**

conformer	shape	energy above the lowest (kcal/mol)
1	C1-C2-N4-N5 11°; C2-N4-N5-C6 110°; N4-N5-C6-O7 59°	0.00
2	C1-C2-N4-N5 -172°; C2-N4-N5-C6 -94°; N4-N5-C6-O7 154°	0.09
3	C1-C2-N4-N5 176°; C2-N4-N5-C6 69°; N4-N5-C6-O7 133°	1.14
4	C1-C2-N4-N5 -171°; C2-N4-N5-C6 90°; N4-N5-C6-O7 59°	1.54
5	C1-C2-N4-N5 -175°; C2-N4-N5-C6 95°; N4-N5-C6-O7 59°	1.58

**CC(=O)NN[C@H]1OCC[C@@H]1Cl**

conformer	shape	energy above the lowest (kcal/mol)
1	C1-C2-N4-N5 -170°; C2-N4-N5-C6 -88°; N4-N5-C6-O7 162°	0.00
2	C1-C2-N4-N5 168°; C2-N4-N5-C6 102°; N4-N5-C6-O7 -179°	0.16
3	C1-C2-N4-N5 -15°; C2-N4-N5-C6 -114°; N4-N5-C6-O7 -54°	0.31
4	C1-C2-N4-N5 169°; C2-N4-N5-C6 109°; N4-N5-C6-O7 -57°	1.59
5	C1-C2-N4-N5 174°; C2-N4-N5-C6 -98°; N4-N5-C6-O7 -48°	1.62

**COC(=O)CSSCC(C)(C)C**

conformer	shape	energy above the lowest (kcal/mol)
1	C1-O2-C3-O4 1°; O2-C3-C5-S6 -170°; C3-C5-S6-S7 74°; C5-S6-S7-C8 -96°; S6-S7-C8-C9 -92°	0.00
2	C1-O2-C3-O4 -2°; O2-C3-C5-S6 -81°; C3-C5-S6-S7 -72°; C5-S6-S7-C8 90°; S6-S7-C8-C9 -175°	0.17
3	C1-O2-C3-O4 -4°; O2-C3-C5-S6 -73°; C3-C5-S6-S7 -27°; C5-S6-S7-C8 -76°; S6-S7-C8-C9 176°	0.57
4	C1-O2-C3-O4 2°; O2-C3-C5-S6 75°; C3-C5-S6-S7 58°; C5-S6-S7-C8 90°; S6-S7-C8-C9 -117°	0.76
5	C1-O2-C3-O4 -2°; O2-C3-C5-S6 -63°; C3-C5-S6-S7 -53°; C5-S6-S7-C8 -84°; S6-S7-C8-C9 -95°	1.00

**Cc1ccc([SiH2]OCS(C)(=O)=O)cc1**

conformer	shape	energy above the lowest (kcal/mol)
1	C4-C5-Si6-O7 -86°; C5-Si6-O7-C8 -30°; Si6-O7-C8-S9 -79°; O7-C8-S9-C10 -60°	0.00
2	C4-C5-Si6-O7 81°; C5-Si6-O7-C8 -119°; Si6-O7-C8-S9 83°; O7-C8-S9-C10 55°	0.56
3	C4-C5-Si6-O7 -99°; C5-Si6-O7-C8 107°; Si6-O7-C8-S9 -72°; O7-C8-S9-C10 -54°	0.61
4	C4-C5-Si6-O7 78°; C5-Si6-O7-C8 104°; Si6-O7-C8-S9 -71°; O7-C8-S9-C10 -53°	0.62
5	C4-C5-Si6-O7 -45°; C5-Si6-O7-C8 147°; Si6-O7-C8-S9 78°; O7-C8-S9-C10 61°	1.69

**CS/C(=C(\CN)B(O)O)c1cccc(N)c1**

conformer	shape	energy above the lowest (kcal/mol)
1	C1-S2-C3-C4 146°; C3-C4-C5-N6 -120°; C4-C5-N6-H22 -173°; C3-C4-B7-O8 152°; C4-B7-O8-H24 -4°; hydrogen bond O8-H···N6 1.90 Å	0.00
2	C1-S2-C3-C4 178°; C3-C4-C5-N6 -87°; C4-C5-N6-H22 67°; C3-C4-B7-O8 -165°; C4-B7-O8-H24 -179°	4.22
3	C1-S2-C3-C4 164°; C3-C4-C5-N6 -100°; C4-C5-N6-H22 -53°; C3-C4-B7-O8 180°; C4-B7-O8-H24 4°	7.85
4	C1-S2-C3-C4 53°; C3-C4-C5-N6 -113°; C4-C5-N6-H22 47°; C3-C4-B7-O8 -132°; C4-B7-O8-H24 7°	9.95
5	C1-S2-C3-C4 -143°; C3-C4-C5-N6 103°; C4-C5-N6-H22 64°; C3-C4-B7-O8 38°; C4-B7-O8-H24 -178°; hydrogen bond N6-H···O9 2.30 Å	10.42

**O=C(O)c1cccc(Cl)n1**

conformer	shape	energy above the lowest (kcal/mol)
1	O1-C2-O3-H11 180°; O1-C2-C4-C5 0°; hydrogen bond O3-H···N10 2.00 Å	0.00
2	O1-C2-O3-H11 0°; O1-C2-C4-C5 1°	3.13
3	O1-C2-O3-H11 0°; O1-C2-C4-C5 179°	4.47